Geometry and vibrations, computed (isolated molecules, Å, at the energy minimum):

C=Cc1nnccc1S[C@@H]1CC[C@@H](C=C)CC1, C14H18N2S

35
C=Cc1nnccc1S[C@@H]1CC[C@@H](C=C)CC1 C14H18N2S
H -0.4530 0.7205 0.4765
H 0.3809 -1.6467 3.2744
H -3.0534 3.3973 -1.2049
C -2.5044 3.3505 -0.2760
C 0.1773 -2.4606 1.2846
H 0.8451 0.7031 2.5740
C 0.9185 2.6696 -3.7925
C 0.5754 0.3502 0.4635
C -1.1928 3.0989 -0.2666
H 0.4111 -0.4416 -1.5366
C -0.7192 -3.5860 1.6955
H -1.2291 -1.6641 -0.1340
C 0.8921 2.3161 -1.4453
H -3.0366 3.5195 0.6484
H 1.3893 2.6190 -4.7640
N -0.3183 3.1629 -3.7875
H -0.6479 3.0510 0.6670
N -0.9630 3.2772 -2.6355
C 1.5679 2.2252 -2.6466
C 0.0875 -1.3024 2.2819
S 1.6572 1.7586 0.0470
H 2.5621 1.8044 -2.6922
C -0.3083 -4.8164 1.9975
H -0.0727 -2.7822 -0.8361
C 0.9536 -0.1176 1.8635
H 1.7433 -1.0964 -0.5923
H -1.7798 -3.3536 1.7418
C -0.3979 2.8853 -1.4849
H 1.2099 -2.8266 1.2722
H -1.0054 -5.5889 2.2879
H 0.7406 -5.0812 1.9609
H 2.0074 -0.4131 1.8670
C -0.1766 -1.9658 -0.1205
H -0.9566 -0.9799 2.3529
C 0.6958 -0.7861 -0.5411

Frequencies (harmonic, cm-1): 24, 30, 40, 72, 77, 98, 149, 192, 205, 218, 230, 258, 279, 292, 314, 367, 399, 413, 440, 463, 487, 499, 521, 541, 611, 672, 678, 710, 762, 800, 817, 834, 839, 867, 901, 913, 936, 958, 968, 982, 990, 1014, 1020, 1027, 1034, 1043, 1075, 1082, 1097, 1103, 1117, 1141, 1166, 1183, 1208, 1226, 1236, 1242, 1275, 1298, 1318, 1320, 1323, 1327, 1337, 1377, 1379, 1381, 1384, 1397, 1417, 1465, 1467, 1485, 1490, 1496, 1505, 1566, 1588, 1676, 1694, 3008, 3014, 3021, 3024, 3026, 3044, 3079, 3081, 3082, 3086, 3129, 3144, 3159, 3182, 3193, 3208, 3235, 3258
Zero-point energy: 184.1 kcal/mol
Entropy at 298.15 K (vibrations below 60 cm^-1 counted as 60): 542.1 J/(mol K)
Rotational constants (GHz): 0.818, 0.211, 0.205

C=C[C@H](OC/C=C/[SiH3])C(F)F, C7H12F2OSi

23
C=C[C@H](OC/C=C/[SiH3])C(F)F C7H12F2OSi
F -0.0554 -3.7080 0.1413
H -1.2698 -0.4859 -1.9458
H -1.8101 -2.8874 0.6370
O -1.2684 -0.3548 0.1236
Si 1.9298 2.9773 -0.8038
H 1.8122 4.0951 0.1541
H 0.3147 -0.5860 3.5926
F -1.3909 -2.7670 -1.3050
C -0.2966 -1.3659 0.2577
H 1.7307 3.4871 -2.1753
H 0.6134 1.2109 0.5234
C -0.2467 1.2943 -1.3632
H -0.8702 0.2209 2.4148
C -0.9592 -2.7069 -0.0181
H -0.2512 1.7394 -2.3551
C -0.1186 -0.5309 2.6050
C 0.2692 -1.3689 1.6474
H 0.5108 -1.2401 -0.4726
H -2.2947 0.7360 -1.2129
C -1.3142 0.2620 -1.1501
H 3.2938 2.4237 -0.6842
C 0.6548 1.6816 -0.4546
H 1.0166 -2.1264 1.8436

Frequencies (harmonic, cm-1): 37, 61, 77, 95, 107, 147, 154, 192, 195, 236, 270, 335, 362, 424, 475, 565, 588, 611, 620, 650, 671, 776, 844, 927, 951, 956, 962, 968, 976, 1011, 1023, 1028, 1057, 1094, 1111, 1135, 1154, 1186, 1232, 1289, 1310, 1323, 1330, 1362, 1390, 1411, 1430, 1448, 1496, 1670, 1694, 2245, 2248, 2252, 3022, 3039, 3084, 3112, 3125, 3141, 3160, 3186, 3257
Zero-point energy: 110.5 kcal/mol
Entropy at 298.15 K (vibrations below 60 cm^-1 counted as 60): 477.8 J/(mol K)
Rotational constants (GHz): 1.468, 0.457, 0.403

CN(C)c1ccc(N[C@H]2CC[C@H]([N+](=O)[O-])C2)c2nnsc12, C13H17N5O2S

38
CN(C)c1ccc(N[C@H]2CC[C@H]([N+](=O)[O-])C2)c2nnsc12 C13H17N5O2S
C -1.1615 2.8435 2.8208
C 0.7566 -0.0594 -0.3820
C 1.5990 -1.1348 -0.7289
H -1.6588 2.7240 3.7765
C -1.1602 1.9718 0.5597
H -1.8712 0.9016 2.2791
H 3.1917 -3.2567 0.0492
C -1.0258 1.5465 2.0293
H 1.0179 -3.7417 -3.4784
H -0.1083 1.0086 2.2541
C -0.2572 -2.3750 -1.5027
N -2.6796 -2.7183 -1.8496
H -0.2257 2.4364 0.2417
C 3.2639 -3.4161 -1.0245
H -2.4593 0.6312 -0.3797
H -2.7443 4.2892 2.3690
H 2.6546 -1.0256 -0.5270
S -1.2588 -3.6419 -2.0576
C -1.8797 3.8472 1.8820
C -0.6075 -0.1054 -0.6190
H 2.4671 -4.7003 -3.1782
O 1.0706 3.3202 2.3330
C -1.0990 -1.3071 -1.1809
N -2.4343 -1.5534 -1.3945
H -3.2120 2.5576 0.7547
H -1.1953 4.6550 1.6262
H 3.9156 -2.6428 -1.4550
O 0.3054 3.9297 4.2676
N 1.9388 -3.4300 -1.6112
H -2.2841 3.6566 -0.2670
H 3.7285 -4.3839 -1.2024
H 2.6108 -2.9738 -3.5756
H 1.2024 0.8151 0.0699
N 0.1866 3.4000 3.1750
C 1.1350 -2.3108 -1.2976
C -2.2405 3.0434 0.6297
N -1.4931 0.9209 -0.3665
C 2.0119 -3.7213 -3.0390

Frequencies (harmonic, cm-1): 15, 28, 32, 45, 69, 71, 101, 145, 150, 165, 198, 226, 240, 258, 275, 291, 309, 312, 349, 369, 404, 430, 461, 469, 497, 512, 534, 554, 585, 605, 623, 655, 662, 673, 709, 742, 750, 773, 815, 832, 838, 867, 898, 934, 938, 940, 968, 974, 1000, 1022, 1058, 1078, 1113, 1122, 1132, 1154, 1168, 1183, 1185, 1204, 1228, 1243, 1250, 1268, 1294, 1296, 1318, 1327, 1334, 1351, 1356, 1366, 1367, 1389, 1398, 1410, 1415, 1446, 1472, 1478, 1490, 1491, 1496, 1504, 1509, 1511, 1527, 1556, 1609, 1629, 1641, 2961, 2974, 3034, 3049, 3072, 3077, 3085, 3088, 3122, 3133, 3134, 3134, 3137, 3152, 3194, 3210, 3579
Zero-point energy: 191.3 kcal/mol
Entropy at 298.15 K (vibrations below 60 cm^-1 counted as 60): 597.6 J/(mol K)
Rotational constants (GHz): 0.557, 0.138, 0.116